Computed bond lengths and angles (isolated molecules, atoms numbered as in the SMILES, hydrogens last)

**COc1ccc(/C=C\CCC(=O)O)cc1**

bond	length (Å)
C1-O2	1.414
O2-C3	1.360
C3:C4	1.392
C4:C5	1.393
C5:C6	1.394
C6-C7	1.472
C7=C8	1.340
C8-C9	1.499
C9-C10	1.526
C10-C11	1.504
C11=O12	1.203
C11-O13	1.350
C6:C14	1.402
C14:C15	1.384
C15:C3	1.396

angle	value (degrees)
C1-O2-C3	116.8
O2-C3-C4	124.5
O2-C3-C15	115.9
C4-C3-C15	119.6
C3-C4-C5	119.4
C4-C5-C6	122.0
C5-C6-C7	119.3
C5-C6-C14	117.4
C7-C6-C14	123.2
C6-C7-C8	127.8
C7-C8-C9	126.9
C8-C9-C10	112.9
C9-C10-C11	112.7
C10-C11-O12	126.0

**C=C[C@H](CF)[S@@](C)=O**

bond	length (Å)
C1=C2	1.333
C2-C3	1.492
C3-C4	1.512
C4-F5	1.391
C3-S6	1.846
S6-C7	1.797
S6=O8	1.484

angle	value (degrees)
C1-C2-C3	123.2
C2-C3-C4	115.2
C2-C3-S6	111.0
C4-C3-S6	111.3
C3-C4-F5	110.6
C3-S6-C7	99.6
C3-S6-O8	105.8
C7-S6-O8	106.4

**C=CN(C(=O)N[C@H]1CNC[C@H](S)C1)[C@]1(CCO)CCCC[C@@H]1C**

bond	length (Å)
C1=C2	1.335
C2-N3	1.416
N3-C4	1.395
C4=O5	1.217
C4-N6	1.385
N6-C7	1.459
C7-C8	1.527
C8-N9	1.459
N9-C10	1.458
C10-C11	1.528
C11-S12	1.815
C11-C13	1.523
N3-C14	1.509
C14-C15	1.546
C15-C16	1.515
C16-O17	1.420
C14-C18	1.545
C18-C19	1.531
C19-C20	1.520
C20-C21	1.521
C21-C22	1.534
C22-C23	1.528
C13-C7	1.534
C22-C14	1.553

angle	value (degrees)
C1-C2-N3	127.5
C2-N3-C4	115.0
C2-N3-C14	120.6
C4-N3-C14	122.4
N3-C4-O5	125.1
N3-C4-N6	114.5
O5-C4-N6	120.4
C4-N6-C7	117.3
N6-C7-C8	109.7
N6-C7-C13	111.3
C8-C7-C13	109.6
C7-C8-N9	114.8
C8-N9-C10	113.0
N9-C10-C11	112.6

**C/N=C(/CCl)C[Si](C)(C)C**

bond	length (Å)
C1-N2	1.455
N2=C3	1.276
C3-C4	1.505
C4-Cl5	1.793
C3-C6	1.496
C6-Si7	1.894
Si7-C8	1.869
Si7-C9	1.866
Si7-C10	1.867

angle	value (degrees)
C1-N2-C3	118.4
N2-C3-C4	115.2
N2-C3-C6	127.3
C4-C3-C6	117.5
C3-C4-Cl5	111.2
C3-C6-Si7	115.6
C6-Si7-C8	110.4
C6-Si7-C9	106.7
C6-Si7-C10	111.0
C8-Si7-C9	109.6
C8-Si7-C10	108.9
C9-Si7-C10	110.3

**O[C@H](c1ccc2ccccc2c1)[C@H]1CCc2ncnnc21**

bond	length (Å)
O1-C2	1.413
C2-C3	1.504
C3:C4	1.418
C4:C5	1.369
C5:C6	1.418
C6:C7	1.416
C7:C8	1.371
C8:C9	1.412
C9:C10	1.371
C10:C11	1.416
C11:C12	1.418
C2-C13	1.532
C13-C14	1.544
C14-C15	1.543
C15-C16	1.498
C16:N17	1.313
N17:C18	1.352
C18:N19	1.324
N19:N20	1.346
N20:C21	1.315
C12:C3	1.371
C21-C13	1.502
C11:C6	1.418
C21:C16	1.405

angle	value (degrees)
O1-C2-C3	108.5
O1-C2-C13	110.4
C3-C2-C13	110.6
C2-C3-C4	119.3
C2-C3-C12	121.1
C4-C3-C12	119.6
C3-C4-C5	120.5
C4-C5-C6	120.9
C5-C6-C7	122.1
C5-C6-C11	118.8
C7-C6-C11	119.1
C6-C7-C8	120.7
C7-C8-C9	120.2
C8-C9-C10	120.3

**O[C@H](c1ccc2ccccc2c1)[C@@H]1CCc2ncnnc21**

bond	length (Å)
O1-C2	1.411
C2-C3	1.514
C3:C4	1.417
C4:C5	1.371
C5:C6	1.416
C6:C7	1.417
C7:C8	1.371
C8:C9	1.413
C9:C10	1.370
C10:C11	1.417
C11:C12	1.416
C2-C13	1.546
C13-C14	1.549
C14-C15	1.546
C15-C16	1.496
C16:N17	1.314
N17:C18	1.350
C18:N19	1.325
N19:N20	1.347
N20:C21	1.316
C12:C3	1.374
C21-C13	1.499
C11:C6	1.419
C21:C16	1.404

angle	value (degrees)
O1-C2-C3	113.0
O1-C2-C13	109.7
C3-C2-C13	111.8
C2-C3-C4	119.6
C2-C3-C12	121.3
C4-C3-C12	119.1
C3-C4-C5	121.0
C4-C5-C6	120.7
C5-C6-C7	122.2
C5-C6-C11	118.7
C7-C6-C11	119.1
C6-C7-C8	120.6
C7-C8-C9	120.3
C8-C9-C10	120.3